**Vibrations, computed (gas phase, harmonic)**

CCO[C@]1(C)Cc2nnccc21, C9H12N2O:

Harmonic vibrations (cm^-1): 49, 64, 100, 170, 190, 236, 257, 278, 298, 344, 358, 363, 472, 525, 562, 592, 648, 743, 764, 817, 826, 861, 882, 902, 917, 981, 987, 999, 1074, 1080, 1110, 1121, 1143, 1169, 1181, 1187, 1217, 1246, 1258, 1304, 1313, 1404, 1412, 1418, 1435, 1439, 1472, 1489, 1493, 1502, 1509, 1533, 1613, 1637, 3013, 3046, 3050, 3051, 3080, 3132, 3132, 3134, 3137, 3139, 3185, 3202
Zero-point energy: 521.9 kJ/mol
Entropy at 298.15 K (vibrations below 60 cm^-1 counted as 60): 434.4 J/(mol K)
Rotational constants (GHz): 1.598, 0.665, 0.606

CSC(=O)C(=O)S, C3H4O2S2:

Harmonic vibrations (cm^-1): 56, 119, 133, 163, 261, 282, 392, 427, 451, 491, 642, 722, 735, 791, 942, 982, 998, 1175, 1359, 1470, 1477, 1714, 1743, 2680, 3066, 3168, 3169
Zero-point energy: 177.1 kJ/mol
Entropy at 298.15 K (vibrations below 60 cm^-1 counted as 60): 378.6 J/(mol K)
Rotational constants (GHz): 4.159, 1.093, 0.871

FC(F)(F)N1CCC(Br)CC1, C6H9BrF3N:

Harmonic vibrations (cm^-1): 57, 69, 150, 165, 212, 235, 269, 304, 408, 434, 444, 459, 477, 601, 602, 687, 743, 792, 833, 888, 954, 975, 1009, 1034, 1068, 1122, 1143, 1149, 1180, 1196, 1221, 1254, 1289, 1302, 1311, 1338, 1383, 1386, 1396, 1398, 1431, 1482, 1496, 1507, 1521, 2983, 2985, 3061, 3062, 3084, 3116, 3121, 3133, 3134
Zero-point energy: 407.1 kJ/mol
Entropy at 298.15 K (vibrations below 60 cm^-1 counted as 60): 425.6 J/(mol K)
Rotational constants (GHz): 2.511, 0.299, 0.285

CCO[C@H]1C[C@H](/C=N/O)C[C@@]2(S(N)(=O)=O)NCCC[C@@]12O, C12H23N3O5S:

Harmonic vibrations (cm^-1): 47, 60, 70, 84, 91, 106, 127, 133, 164, 180, 186, 214, 230, 238, 266, 288, 295, 299, 304, 331, 349, 353, 364, 371, 386, 393, 445, 455, 464, 475, 489, 502, 513, 541, 551, 574, 593, 631, 650, 691, 753, 759, 782, 812, 817, 859, 868, 886, 898, 914, 949, 958, 974, 989, 991, 1031, 1035, 1060, 1082, 1086, 1095, 1108, 1117, 1122, 1146, 1163, 1167, 1181, 1198, 1205, 1223, 1231, 1247, 1264, 1274, 1288, 1307, 1324, 1339, 1353, 1360, 1366, 1372, 1379, 1389, 1398, 1402, 1404, 1413, 1428, 1443, 1448, 1482, 1493, 1496, 1502, 1504, 1507, 1512, 1515, 1525, 1603, 1702, 3009, 3010, 3038, 3039, 3046, 3060, 3068, 3071, 3088, 3089, 3092, 3094, 3113, 3118, 3120, 3121, 3130, 3136, 3507, 3566, 3619, 3759, 3845
Zero-point energy: 979.4 kJ/mol
Entropy at 298.15 K (vibrations below 60 cm^-1 counted as 60): 614.1 J/(mol K)
Rotational constants (GHz): 0.383, 0.298, 0.224

C=Cc1nc2ccc(-c3ccccc3)cc2[nH]1, C15H12N2:

Harmonic vibrations (cm^-1): 45, 65, 71, 82, 141, 170, 238, 261, 275, 318, 381, 413, 419, 427, 450, 496, 527, 581, 588, 624, 642, 654, 680, 711, 746, 768, 777, 782, 841, 851, 861, 873, 920, 933, 939, 971, 990, 1000, 1005, 1016, 1018, 1035, 1044, 1058, 1100, 1146, 1172, 1201, 1204, 1252, 1280, 1299, 1304, 1312, 1343, 1349, 1369, 1441, 1451, 1477, 1487, 1517, 1541, 1562, 1615, 1631, 1652, 1668, 1696, 3152, 3176, 3180, 3188, 3188, 3191, 3197, 3202, 3208, 3210, 3248, 3681
Zero-point energy: 607.6 kJ/mol
Entropy at 298.15 K (vibrations below 60 cm^-1 counted as 60): 481.7 J/(mol K)
Rotational constants (GHz): 1.634, 0.208, 0.189

N[C@H](O)CC=O, C3H7NO2:

Harmonic vibrations (cm^-1): 101, 171, 214, 305, 365, 427, 502, 545, 679, 779, 877, 889, 960, 1031, 1105, 1125, 1201, 1261, 1327, 1372, 1391, 1422, 1438, 1477, 1675, 1769, 2951, 3027, 3040, 3084, 3503, 3589, 3769
Zero-point energy: 283.3 kJ/mol
Entropy at 298.15 K (vibrations below 60 cm^-1 counted as 60): 333.7 J/(mol K)
Rotational constants (GHz): 7.276, 2.486, 2.011